Bond strengths, computed (gas phase, 298.15 K, ±0.018 eV):

**CS**

bond,radicals formed,bond dissociation enthalpy (eV)
C-H,[CH2]S + [H],4.112
S-H,C[S] + [H],3.734
C-S,[CH3] + [SH],3.224

**CS(=O)CS**

bond,radicals formed,bond dissociation enthalpy (eV)
C-H,[CH2]S(=O)CS + [H],4.437
C-H,CS(=O)[CH]S + [H],3.933
S-H,CS(=O)C[S] + [H],3.854
C-S,[CH2]S(C)=O + [SH],3.278
C-S,[CH3] + O=[S]CS,2.433
C-S,C[S]=O + [CH2]S,2.118

**CSCS**

bond,radicals formed,bond dissociation enthalpy (eV)
C-H,[CH2]SCS + [H],4.104
C-H,CS[CH]S + [H],3.913
S-H,CSC[S] + [H],3.752
C-S,[CH3] + [S]CS,3.221
C-S,[CH2]SC + [SH],2.907
C-S,C[S] + [CH2]S,2.896

**C[Si](C)(C)CS**

bond,radicals formed,bond dissociation enthalpy (eV)
C-H,[CH2][Si](C)(C)CS + [H],4.385
C-Si,[CH3] + C[Si](C)CS,4.003
C-H,C[Si](C)(C)[CH]S + [H],3.887
C-Si,C[Si](C)C + [CH2]S,3.686
S-H,C[Si](C)(C)C[S] + [H],3.620
C-S,[CH2][Si](C)(C)C + [SH],3.162

**FC(F)(F)OCS**

bond,radicals formed,bond dissociation enthalpy (eV)
C-F,[F] + F[C](F)OCS,5.518
C-O,F[C](F)F + [O]CS,4.421
C-H,FC(F)(F)O[CH]S + [H],4.157
C-O,[O]C(F)(F)F + [CH2]S,3.918
S-H,FC(F)(F)OC[S] + [H],3.795
C-S,[CH2]OC(F)(F)F + [SH],3.185

**FCCS**

bond,radicals formed,bond dissociation enthalpy (eV)
C-F,[F] + [CH2]CS,4.856
C-H,F[CH]CS + [H],4.276
C-H,FC[CH]S + [H],4.083
S-H,FCC[S] + [H],3.791
C-C,[CH2]F + [CH2]S,3.717
C-S,[CH2]CF + [SH],3.270

**Fc1ccc(CS)cc1**

bond,radicals formed,bond dissociation enthalpy (eV)
C-F,[F] + SCc1cc[c]cc1,5.489
C-H,Fc1[c]cc(CS)cc1 + [H],4.994
C-H,Fc1c[c]c(CS)cc1 + [H],4.904
C-C,Fc1cc[c]cc1 + [CH2]S,4.205
S-H,Fc1ccc(C[S])cc1 + [H],3.798
C-H,Fc1ccc([CH]S)cc1 + [H],3.652
C-S,[CH2]c1ccc(F)cc1 + [SH],2.703

**N#Cc1ccc(CS)cc1**

bond,radicals formed,bond dissociation enthalpy (eV)
C-C,[C]#N + SCc1cc[c]cc1,5.809
C-H,N#Cc1[c]cc(CS)cc1 + [H],4.966
C-H,N#Cc1c[c]c(CS)cc1 + [H],4.919
C-C,N#Cc1cc[c]cc1 + [CH2]S,4.197
S-H,N#Cc1ccc(C[S])cc1 + [H],3.801
C-H,N#Cc1ccc([CH]S)cc1 + [H],3.592
C-S,[CH2]c1ccc(C#N)cc1 + [SH],2.661